Calculated geometry (gas phase, Å, at the energy minimum)

N/C=C/C=C\C=C\C(N)=O, C7H10N2O

20
C7H10N2O
N -2.609 -1.932 -3.162
C 0.096 1.201 -0.619
H -1.465 0.341 -2.681
C -1.854 -1.745 -2.040
C -1.271 -0.391 -1.906
H 1.902 -0.518 3.801
H 2.333 2.124 2.575
H -2.609 -1.260 -3.904
H -2.940 -2.860 -3.349
C 0.855 1.524 0.455
H 0.823 -0.349 1.584
C 1.957 1.108 2.582
C -0.515 -0.085 -0.839
H -0.069 1.959 -1.375
H -0.373 -0.874 -0.110
O -1.702 -2.629 -1.214
H 2.597 0.842 4.493
C 1.190 0.670 1.566
N 2.396 0.344 3.644
H 1.258 2.530 0.498

Rotational constants (GHz): 3.499, 0.429, 0.383

C[C@@H]([C@@H]1CCCOC1)[C@@H]1O[C@@H]2CN[C@H]2O1, C11H19NO3

34
C11H19NO3
H -3.153 1.089 -1.419
C 1.304 -2.174 3.269
O -1.013 1.485 -0.196
H -3.687 2.567 -3.272
C -1.061 0.101 -0.701
H -1.837 -0.402 -0.124
H 0.145 -1.595 -0.930
N -2.435 3.258 -1.591
C -1.405 2.211 -1.339
H -0.513 -2.313 1.403
H 0.868 0.395 1.257
H 2.865 -0.844 0.512
H 2.243 -0.445 -1.508
H -1.223 -0.741 1.826
H 1.978 -2.359 0.573
C -2.277 1.275 -2.046
C -0.295 -1.307 1.793
H 1.550 1.116 -1.064
H 2.673 -0.570 2.949
H 0.936 0.233 -2.471
H -0.505 2.449 -1.919
H -2.036 4.178 -1.726
C 2.073 -1.372 1.041
C -2.670 2.507 -2.901
C 2.452 -1.543 2.507
C 1.319 0.125 -1.459
O 0.127 -1.400 3.139
H -1.943 2.760 -3.673
C 0.291 -0.569 -0.571
C 0.742 -0.630 0.897
H 1.512 -2.234 4.335
O -1.486 0.103 -2.089
H 1.118 -3.190 2.894
H 3.345 -2.162 2.603

Rotational constants (GHz): 1.612, 0.288, 0.272